## Calculated conformers (gas phase, atoms numbered as in the SMILES, hydrogens last, ±0.1 kcal/mol)

### FC(F)C/N=C\S

conformer	shape	ΔE (kcal/mol)
1	F1-C2-C4-N5 -172°; C2-C4-N5-C6 -166°; N5-C6-S7-H12 178°	0.00
2	F1-C2-C4-N5 -71°; C2-C4-N5-C6 174°; N5-C6-S7-H12 180°	0.03
3	F1-C2-C4-N5 -172°; C2-C4-N5-C6 -173°; N5-C6-S7-H12 -1°	0.85
4	F1-C2-C4-N5 -66°; C2-C4-N5-C6 -93°; N5-C6-S7-H12 -179°	1.76
5	F1-C2-C4-N5 60°; C2-C4-N5-C6 -180°; N5-C6-S7-H12 180°	1.87

### C1CC[C@]23OCN[C@H]2CCC[C@H]3C1

conformer	shape	ΔE (kcal/mol)
1	O5 on C4 axial; C8 on C4 equatorial; C11 on C12 equatorial; C3 on C4 equatorial; O5 on C4 axial; N7 on C8 equatorial; C13 on C12 equatorial	0.00
2	O5 on C4 axial; C8 on C4 equatorial; C11 on C12 equatorial; C3 on C4 equatorial; O5 on C4 axial; N7 on C8 equatorial; C13 on C12 equatorial	2.14

### C1CC[C@]23OCN[C@H]2CCC[C@@H]3C1

conformer	shape	ΔE (kcal/mol)
1	differs in other angles	0.00
2	differs in other angles	1.94
3	differs in other angles	3.23
4	differs in other angles	6.69

### C1CC[C@]23OCN[C@@H]2CCC[C@H]3C1

conformer	shape	ΔE (kcal/mol)
1	differs in other angles	0.00
2	differs in other angles	2.34
3	differs in other angles	2.46
4	differs in other angles	4.90

### C1CC[C@]23OCN[C@@H]2CCC[C@@H]3C1

conformer	shape	ΔE (kcal/mol)
1	O5 on C4 axial; C8 on C4 equatorial; C11 on C12 axial; C3 on C4 axial; O5 on C4 equatorial; N7 on C8 equatorial; C13 on C12 equatorial	0.00
2	differs in other angles	5.76
3	differs in other angles	7.39
4	differs in other angles	7.88

### CC(=O)Oc1ccc(C=O)nn1

conformer	shape	ΔE (kcal/mol)
1	C1-C2-O4-C5 -179°; C2-O4-C5-C6 -55°; C7-C8-C9-O10 -1°	0.00
2	C1-C2-O4-C5 174°; C2-O4-C5-C6 93°; C7-C8-C9-O10 2°	0.38
3	C1-C2-O4-C5 -34°; C2-O4-C5-C6 153°; C7-C8-C9-O10 -1°	2.83
4	C1-C2-O4-C5 179°; C2-O4-C5-C6 51°; C7-C8-C9-O10 179°	5.72